Heats of reaction, computed (gas phase, 298.15 K, ±3 kJ/mol):

| reaction | type | heat of reaction (kJ/mol) | ΔG (kJ/mol) |
| --- | --- | --- | --- |
| Fc1ccc(C2CCC(C3CC3)C2)cc1 + chlorine, ClCl = Fc1ccc(C2CCC(C3CC3)C2Cl)cc1 + hydrogen chloride, Cl | chlorination of a saturated carbon | -133.4 | -132.2 |
| Fc1ccc(C2CCC(C3CC3)C2)cc1 + chlorine, ClCl = Fc1ccc(C2CC(Cl)C(C3CC3)C2)cc1 + hydrogen chloride, Cl | chlorination of a saturated carbon | -134.5 | -131.0 |
| Fc1ccc(C2CCC(C3CC3)C2)cc1 + hydrogen, [H][H] = CCCC1CCC(c2ccc(F)cc2)C1 | opening of the three-membered ring with hydrogen | -150.2 | -119.0 |
| Fc1ccc(C2CCC(C3CC3)C2)cc1 + chlorine, ClCl = Fc1ccc(C2CCC(C3CC3)C2)c(Cl)c1 + hydrogen chloride, Cl | chlorination of the aromatic ring | -120.4 | -118.9 |
| N#CC1CCC(Br)C1 = N#CC1C=CCC1 + hydrogen bromide, Br | loss of hydrogen bromide | 69.9 | 24.4 |
| N#CC1CCC(Br)C1 + chlorine, ClCl = N#CC1CC(Cl)C(Br)C1 + hydrogen chloride, Cl | chlorination of a saturated carbon | -122.7 | -119.3 |
| N#CC1CCC(Br)C1 + ammonia, N = N#CC1CCC(N)C1 + hydrogen bromide, Br | exchange of bromine for amino | 16.8 | 18.9 |
| N#CC1CCC(Br)C1 + water, O = NC(=O)C1CCC(Br)C1 | addition of water to the C≡N bond | -76.1 | -30.5 |
| N#CC1CCC(C(N)=O)C1 + water, O = NC(=O)C1CCC(C(N)=O)C1 | addition of water to the C≡N bond | -82.1 | -30.8 |
| N#CC1CCC(C(N)=O)C1 + chlorine, ClCl = N#CC1CC(C(N)=O)CC1Cl + hydrogen chloride, Cl | chlorination of a saturated carbon | -122.1 | -118.7 |
| N#CC1CCC(C(N)=O)C1 + methane, C = CC1CCC(C#N)C1 + formamide, NC=O | exchange of groups with methane | 37.5 | 28.3 |
| N#CC1CCC(C(N)=O)C1 + methane, C = hydrogen cyanide, C#N + CC1CCC(C(N)=O)C1 | exchange of groups with methane | 42.6 | 39.9 |
| N#CC1CCC(F)C1 + chlorine, ClCl = N#CC1CC(F)CC1Cl + hydrogen chloride, Cl | chlorination of a saturated carbon | -117.3 | -115.5 |
| N#CC1CCC(F)C1 + methane, C = hydrogen cyanide, C#N + CC1CCC(F)C1 | exchange of groups with methane | 37.7 | 35.1 |
| N#CC1CCC(F)C1 + chlorine, ClCl = N#CC1CCC(F)C1Cl + hydrogen chloride, Cl | chlorination of a saturated carbon | -113.4 | -110.4 |
| N#CC1CCC(F)C1 + water, O = NC(=O)C1CCC(F)C1 | addition of water to the C≡N bond | -76.4 | -30.7 |